**Conformers (computed, isolated molecules, atoms numbered as in the SMILES, hydrogens last, from a machine-learned potential, ±0.1 kcal/mol)**

CO[P@@](=O)(O)OCc1ccccc1

| conformer | shape | relative energy (kcal/mol) |
| --- | --- | --- |
| 1 | C1-O2-P3-O4 56°; O2-P3-O5-H17 -103°; O2-P3-O6-C7 152°; P3-O6-C7-C8 -104°; O6-C7-C8-C9 -98° | 0.00 |
| 2 | C1-O2-P3-O4 -42°; O2-P3-O5-H17 -156°; O2-P3-O6-C7 93°; P3-O6-C7-C8 -69°; O6-C7-C8-C9 100° | 0.26 |
| 3 | C1-O2-P3-O4 179°; O2-P3-O5-H17 -173°; O2-P3-O6-C7 161°; P3-O6-C7-C8 67°; O6-C7-C8-C9 79° | 0.48 |
| 4 | C1-O2-P3-O4 -47°; O2-P3-O5-H17 -155°; O2-P3-O6-C7 85°; P3-O6-C7-C8 108°; O6-C7-C8-C9 101° | 0.55 |

OC[C@@H]1CCC=C[C@H]1S

| conformer | shape | relative energy (kcal/mol) |
| --- | --- | --- |
| 1 | H10-O1-C2-C3 -53°; O1-C2-C3-C4 -159°; C7-C8-S9-H21 65° | 0.00 |
| 2 | H10-O1-C2-C3 173°; O1-C2-C3-C4 61°; C7-C8-S9-H21 56° | 0.01 |
| 3 | H10-O1-C2-C3 -175°; O1-C2-C3-C4 -63°; C7-C8-S9-H21 58° | 0.54 |
| 4 | H10-O1-C2-C3 63°; O1-C2-C3-C4 -174°; C7-C8-S9-H21 52° | 0.56 |
| 5 | H10-O1-C2-C3 67°; O1-C2-C3-C4 -173°; C7-C8-S9-H21 -162° | 1.01 |

C[S@@](=O)[C@H](C#N)CBr

| conformer | shape | relative energy (kcal/mol) |
| --- | --- | --- |
| 1 | C1-S2-C4-C5 62°; S2-C4-C7-Br8 -163° | 0.00 |
| 2 | C1-S2-C4-C5 -45°; S2-C4-C7-Br8 -67° | 0.11 |
| 3 | C1-S2-C4-C5 -47°; S2-C4-C7-Br8 -172° | 0.58 |
| 4 | C1-S2-C4-C5 57°; S2-C4-C7-Br8 89° | 1.26 |

CS(=O)(=O)[C@@H]1CC[C@@H](C(N)=O)[C@H](CO)C1

| conformer | shape | relative energy (kcal/mol) |
| --- | --- | --- |
| 1 | C1-S2-C5-C6 -62°; C7-C8-C9-N10 -142°; C8-C9-N10-H25 -170°; C8-C12-C13-O14 -50°; C12-C13-O14-H30 -74°; S2 on C5 equatorial; C9 on C8 equatorial; C13 on C12 equatorial | 0.00 |
| 2 | C1-S2-C5-C6 68°; C7-C8-C9-N10 30°; C8-C9-N10-H25 -179°; C8-C12-C13-O14 -50°; C12-C13-O14-H30 81°; S2 on C5 equatorial; C9 on C8 equatorial; C13 on C12 equatorial; hydrogen bond O14-H···O11 2.05 Å | 0.22 |
| 3 | C1-S2-C5-C6 -63°; C7-C8-C9-N10 -140°; C8-C9-N10-H25 -171°; C8-C12-C13-O14 -51°; C12-C13-O14-H30 -161°; S2 on C5 equatorial; C9 on C8 equatorial; C13 on C12 equatorial | 0.29 |
| 4 | C1-S2-C5-C6 -169°; C7-C8-C9-N10 -139°; C8-C9-N10-H25 -18°; C8-C12-C13-O14 -50°; C12-C13-O14-H30 -72°; S2 on C5 equatorial; C9 on C8 equatorial; C13 on C12 equatorial | 0.69 |
| 5 | C1-S2-C5-C6 -175°; C7-C8-C9-N10 -137°; C8-C9-N10-H25 -17°; C8-C12-C13-O14 -53°; C12-C13-O14-H30 -164°; S2 on C5 equatorial; C9 on C8 equatorial; C13 on C12 equatorial | 0.83 |

CS(=O)(=O)[C@@H]1CC[C@H](C(N)=O)[C@H](CO)C1

| conformer | shape | relative energy (kcal/mol) |
| --- | --- | --- |
| 1 | C1-S2-C5-C6 63°; C7-C8-C9-N10 143°; C8-C9-N10-H25 17°; C8-C12-C13-O14 49°; C12-C13-O14-H30 72°; S2 on C5 equatorial; C9 on C8 axial; C13 on C12 equatorial; hydrogen bond N10-H···O14 2.21 Å | 0.00 |
| 2 | C1-S2-C5-C6 60°; C7-C8-C9-N10 144°; C8-C9-N10-H25 16°; C8-C12-C13-O14 51°; C12-C13-O14-H30 163°; S2 on C5 equatorial; C9 on C8 axial; C13 on C12 equatorial; hydrogen bond N10-H···O14 2.25 Å | 0.07 |
| 3 | C1-S2-C5-C6 -57°; C7-C8-C9-N10 150°; C8-C9-N10-H25 173°; C8-C12-C13-O14 50°; C12-C13-O14-H30 71°; S2 on C5 equatorial; C9 on C8 axial; C13 on C12 equatorial; hydrogen bond N10-H···O14 2.13 Å | 1.55 |

C#C/C=C\C(=C)SC

| conformer | shape | relative energy (kcal/mol) |
| --- | --- | --- |
| 1 | C3-C4-C5-C6 45°; C4-C5-S7-C8 53° | 0.00 |
| 2 | C3-C4-C5-C6 -159°; C4-C5-S7-C8 58° | 0.86 |